# Bond dissociation enthalpy by substituent, calculated (gas phase, 298.15 K, machine-learned potential, ±0.02 eV)

| substituent | molecule | product | bond dissociation enthalpy (eV) |
| --- | --- | --- | --- |
| aminomethyl | NCc1cccc(CN)c1 | NCc1[c]c(CN)ccc1 + [H] | 4.864 |
| methyl | Cc1cccc(CN)c1 | Cc1[c]c(CN)ccc1 + [H] | 4.867 |
| methoxy | COc1cccc(CN)c1 | COc1[c]c(CN)ccc1 + [H] | 4.888 |
| formyl | NCc1cccc(C=O)c1 | NCc1[c]c(C=O)ccc1 + [H] | 4.916 |
| carboxy | NCc1cccc(C(=O)O)c1 | NCc1[c]c(C(=O)O)ccc1 + [H] | 4.932 |
| ethynyl | C#Cc1cccc(CN)c1 | C#Cc1[c]c(CN)ccc1 + [H] | 4.935 |
| chloro | NCc1cccc(Cl)c1 | NCc1[c]c(Cl)ccc1 + [H] | 4.958 |
| fluoro | NCc1cccc(F)c1 | NCc1[c]c(F)ccc1 + [H] | 4.999 |

| substituent | molecule | product | bond dissociation enthalpy (eV) |
| --- | --- | --- | --- |
| vinyl | C=CC(N)C(=O)OCNC(C)=O | C=C[CH]C(=O)OCNC(C)=O + [NH2] | 2.920 |
| cyano | CC(=O)NCOC(=O)C(N)C#N | CC(=O)NCOC(=O)[CH]C#N + [NH2] | 3.262 |
| formyl | CC(=O)NCOC(=O)C(N)C=O | CC(=O)NCOC(=O)[CH]C=O + [NH2] | 3.395 |
| H | CC(=O)NCOC(=O)CN | [CH2]C(=O)OCNC(C)=O + [NH2] | 3.526 |
| trifluoromethyl | CC(=O)NCOC(=O)C(N)C(F)(F)F | CC(=O)NCOC(=O)[CH]C(F)(F)F + [NH2] | 3.714 |
| methylsulfonyl | CC(=O)NCOC(=O)C(N)S(C)(=O)=O | CC(=O)NCOC(=O)[CH]S(C)(=O)=O + [NH2] | 3.746 |
| fluoro | CC(=O)NCOC(=O)C(N)F | CC(=O)NCOC(=O)[CH]F + [NH2] | 3.852 |
| nitro | CC(=O)NCOC(=O)C(N)[N+](=O)[O-] | CC(=O)NCOC(=O)[CH][N+](=O)[O-] + [NH2] | 3.928 |

| substituent | molecule | product | bond dissociation enthalpy (eV) |
| --- | --- | --- | --- |
| 2-thienyl | O=C(OCO)OCc1cccs1 | [O]C(=O)OCO + [CH2]c1cccs1 | 3.282 |
| vinyl | C=CCOC(=O)OCO | [CH2]C=C + [O]C(=O)OCO | 3.291 |
| dimethylamino | CN(C)COC(=O)OCO | [CH2]N(C)C + [O]C(=O)OCO | 3.808 |
| H | COC(=O)OCO | [CH3] + [O]C(=O)OCO | 3.887 |
| difluoromethyl | O=C(OCO)OCC(F)F | [O]C(=O)OCO + [CH2]C(F)F | 3.903 |
| isopropyl | CC(C)COC(=O)OCO | [CH2]C(C)C + [O]C(=O)OCO | 4.008 |